Calculated geometry (gas phase, Å, at the energy minimum)

CSc1cccc(CCCc2ncncn2)c1, C13H15N3S:

32
CSc1cccc(CCCc2ncncn2)c1 C13H15N3S
C -1.192 -2.618 0.412
H 2.539 2.429 -3.399
N 2.387 -0.855 -0.834
H 2.740 1.750 -1.770
H 2.741 -0.599 1.182
H -3.206 -0.142 1.811
C -2.539 -0.512 1.031
H 0.704 2.554 2.349
H -0.957 -3.615 0.796
H -3.149 -0.682 0.141
C -1.938 -1.844 1.499
C -0.846 1.185 1.790
C 0.002 1.625 -0.829
H -1.263 -1.665 2.337
H 1.739 -1.335 -2.732
C 1.505 -1.388 -1.677
H 1.475 2.933 0.047
H 2.178 3.437 -1.993
N 0.356 -1.969 -1.344
H -2.746 -2.478 1.864
S 0.460 1.813 -2.517
C 0.106 -2.008 -0.031
C -1.491 0.528 0.740
H -1.159 1.001 2.810
H -1.815 -2.753 -0.471
C 0.208 2.048 1.532
C 2.049 -0.992 0.448
N 0.945 -1.566 0.912
C 2.146 2.424 -2.385
C 0.646 2.266 0.228
H -1.553 0.254 -1.385
C -1.073 0.771 -0.562

Rotational constants (GHz): 0.639, 0.425, 0.339

CSc1cccc(F)c1C(C)(C)C, C11H15FS:

28
CSc1cccc(F)c1C(C)(C)C C11H15FS
C -0.583 -0.268 -1.238
C -0.996 -1.283 2.497
H -2.089 -1.831 -1.562
H -0.784 1.367 -2.625
C 0.448 -1.045 -2.072
C -1.956 -0.763 -1.714
C 1.170 -0.341 2.232
H -1.782 -1.745 3.075
H 0.366 -2.113 -1.868
H 0.240 -0.886 -3.131
S 2.289 0.675 0.028
C -0.541 1.231 -1.571
H 0.437 1.667 -1.393
H 1.215 2.781 0.504
H 0.417 -1.088 4.099
H -2.778 -0.238 -1.232
H 1.469 -0.731 -1.882
C 0.925 -0.111 0.876
H -1.285 1.768 -0.982
H 2.284 2.281 1.838
C 0.215 -0.917 3.052
H -2.014 -0.566 -2.785
C 2.168 2.322 0.759
F -2.433 -1.465 0.723
H 2.136 -0.063 2.631
C -0.300 -0.482 0.262
C -1.217 -1.065 1.147
H 2.979 2.908 0.331

Rotational constants (GHz): 0.864, 0.700, 0.448

CSc1cccc(N(O)/C=N/OCCO)c1, C10H14N2O3S:

30
CSc1cccc(N(O)/C=N/OCCO)c1 C10H14N2O3S
H 1.463 -0.287 -0.441
H -3.736 1.666 -1.049
S 0.493 -1.148 3.222
H -1.715 0.603 -2.881
C -1.260 0.462 -1.908
H 1.167 -2.130 1.127
N -2.034 0.887 -0.837
C -1.451 1.094 0.448
C -0.331 1.403 2.967
H 1.899 -1.542 -3.760
O 2.327 -0.707 -0.531
H 1.143 -3.264 2.489
C 1.524 -1.334 -2.759
H 1.189 -2.266 -2.296
C 0.603 -2.458 1.998
C 2.612 -0.702 -1.916
C -0.286 0.153 2.336
O -2.847 1.963 -1.263
H -0.858 -0.959 0.580
C -0.942 2.471 2.337
H -0.970 3.434 2.826
N -0.127 -0.099 -1.744
H 0.119 1.525 3.942
H 3.527 -1.279 -2.045
O 0.404 -0.481 -2.990
H -0.382 -2.820 1.712
C -0.860 -0.003 1.079
C -1.503 2.334 1.068
H 2.797 0.314 -2.280
H -1.965 3.170 0.569

Rotational constants (GHz): 0.510, 0.398, 0.256

CSc1cccc(NC(=O)c2cccc3cnccc23)c1, C17H14N2OS:

35
CSc1cccc(NC(=O)c2cccc3cnccc23)c1 C17H14N2OS
H -4.183 2.442 0.851
N 0.249 0.925 -0.652
H 4.007 0.759 -4.344
C 1.735 -0.398 -2.094
C -0.914 -1.414 4.171
H 3.158 2.916 -3.491
N -1.954 -0.990 4.939
H 2.906 -4.117 -3.179
C -2.674 0.351 3.064
H -2.300 1.669 -0.547
C -0.354 -0.075 0.059
C -3.468 1.745 1.263
H -3.620 0.195 5.000
H -0.240 -2.111 4.648
O -0.049 -1.252 -0.016
C -2.789 -0.144 4.389
C 2.725 -0.415 -3.075
H -4.434 1.595 3.163
C -1.459 0.409 0.949
H 1.445 -3.130 -3.000
S 3.389 -1.901 -3.737
C 2.760 1.990 -3.103
H -0.031 1.861 -0.412
H 0.138 -1.413 2.319
H 1.326 -1.303 -1.683
C 2.516 -3.170 -2.814
H 2.714 -3.089 -1.748
H 1.406 2.970 -1.753
C 1.775 2.023 -2.125
C -0.696 -1.018 2.877
C -2.384 1.310 0.471
C 1.262 0.828 -1.624
C 3.239 0.781 -3.583
C -3.609 1.273 2.541
C -1.591 -0.102 2.275

Rotational constants (GHz): 0.632, 0.129, 0.114